## Bond dissociation enthalpy by substituent, computed (isolated molecules, 298.15 K, machine-learned potential, ±0.02 eV)

{"substituent": "dimethylamino", "molecule": "CN(C)c1ccc(-c2ccccc2)nc1", "product": "CN(C)c1c[c]c(-c2ccccc2)nc1 + [H]", "bond_dissociation_enthalpy_ev": 4.811}
{"substituent": "tert-butyl", "molecule": "CC(C)(C)c1ccc(-c2ccccc2)nc1", "product": "CC(C)(C)c1c[c]c(-c2ccccc2)nc1 + [H]", "bond_dissociation_enthalpy_ev": 4.821}
{"substituent": "cyclopropyl", "molecule": "c1ccc(-c2ccc(C3CC3)cn2)cc1", "product": "[c]1cc(C2CC2)cnc1-c1ccccc1 + [H]", "bond_dissociation_enthalpy_ev": 4.829}
{"substituent": "phenyl", "molecule": "c1ccc(-c2ccc(-c3ccccc3)nc2)cc1", "product": "[c]1cc(-c2ccccc2)cnc1-c1ccccc1 + [H]", "bond_dissociation_enthalpy_ev": 4.834}
{"substituent": "acetoxy", "molecule": "CC(=O)Oc1ccc(-c2ccccc2)nc1", "product": "CC(=O)Oc1c[c]c(-c2ccccc2)nc1 + [H]", "bond_dissociation_enthalpy_ev": 4.835}
{"substituent": "acetamido", "molecule": "CC(=O)Nc1ccc(-c2ccccc2)nc1", "product": "CC(=O)Nc1c[c]c(-c2ccccc2)nc1 + [H]", "bond_dissociation_enthalpy_ev": 4.836}
{"substituent": "bromo", "molecule": "Brc1ccc(-c2ccccc2)nc1", "product": "Brc1c[c]c(-c2ccccc2)nc1 + [H]", "bond_dissociation_enthalpy_ev": 4.837}
{"substituent": "H", "molecule": "c1ccc(-c2ccccn2)cc1", "product": "[c]1cccnc1-c1ccccc1 + [H]", "bond_dissociation_enthalpy_ev": 4.839}
{"substituent": "fluoro", "molecule": "Fc1ccc(-c2ccccc2)nc1", "product": "Fc1c[c]c(-c2ccccc2)nc1 + [H]", "bond_dissociation_enthalpy_ev": 4.840}
{"substituent": "acetyl", "molecule": "CC(=O)c1ccc(-c2ccccc2)nc1", "product": "CC(=O)c1c[c]c(-c2ccccc2)nc1 + [H]", "bond_dissociation_enthalpy_ev": 4.840}
{"substituent": "ethynyl", "molecule": "C#Cc1ccc(-c2ccccc2)nc1", "product": "C#Cc1c[c]c(-c2ccccc2)nc1 + [H]", "bond_dissociation_enthalpy_ev": 4.844}
{"substituent": "methoxycarbonyl", "molecule": "COC(=O)c1ccc(-c2ccccc2)nc1", "product": "COC(=O)c1c[c]c(-c2ccccc2)nc1 + [H]", "bond_dissociation_enthalpy_ev": 4.859}

{"substituent": "phenyl", "molecule": "CCC(=O)Cc1ccccc1", "product": "CC[C]=O + [CH2]c1ccccc1", "bond_dissociation_enthalpy_ev": 3.101}
{"substituent": "dimethylamino", "molecule": "CCC(=O)CN(C)C", "product": "CC[C]=O + [CH2]N(C)C", "bond_dissociation_enthalpy_ev": 3.236}
{"substituent": "formyl", "molecule": "CCC(=O)CC=O", "product": "CC[C]=O + [CH2]C=O", "bond_dissociation_enthalpy_ev": 3.265}
{"substituent": "mercapto", "molecule": "CCC(=O)CS", "product": "CC[C]=O + [CH2]S", "bond_dissociation_enthalpy_ev": 3.336}
{"substituent": "methoxycarbonyl", "molecule": "CCC(=O)CC(=O)OC", "product": "CC[C]=O + [CH2]C(=O)OC", "bond_dissociation_enthalpy_ev": 3.394}
{"substituent": "acetamido", "molecule": "CCC(=O)CNC(C)=O", "product": "CC[C]=O + [CH2]NC(C)=O", "bond_dissociation_enthalpy_ev": 3.419}
{"substituent": "methoxy", "molecule": "CCC(=O)COC", "product": "CC[C]=O + [CH2]OC", "bond_dissociation_enthalpy_ev": 3.426}
{"substituent": "chloro", "molecule": "CCC(=O)CCl", "product": "CC[C]=O + [CH2]Cl", "bond_dissociation_enthalpy_ev": 3.460}
{"substituent": "bromo", "molecule": "CCC(=O)CBr", "product": "CC[C]=O + [CH2]Br", "bond_dissociation_enthalpy_ev": 3.514}
{"substituent": "isopropyl", "molecule": "CCC(=O)CC(C)C", "product": "CC[C]=O + [CH2]C(C)C", "bond_dissociation_enthalpy_ev": 3.646}
{"substituent": "fluoromethyl", "molecule": "CCC(=O)CCF", "product": "CC[C]=O + [CH2]CF", "bond_dissociation_enthalpy_ev": 3.648}
{"substituent": "aminomethyl", "molecule": "CCC(=O)CCN", "product": "CC[C]=O + [CH2]CN", "bond_dissociation_enthalpy_ev": 3.707}

{"substituent": "methoxy", "molecule": "COCOC(=O)c1cccc(NC(C)=O)c1", "product": "COCO[C]=O + CC(=O)Nc1c[c]ccc1", "bond_dissociation_enthalpy_ev": 4.628}
{"substituent": "methylthio", "molecule": "CSCOC(=O)c1cccc(NC(C)=O)c1", "product": "CSCO[C]=O + CC(=O)Nc1c[c]ccc1", "bond_dissociation_enthalpy_ev": 4.664}
{"substituent": "cyclopropyl", "molecule": "CC(=O)Nc1cccc(C(=O)OCC2CC2)c1", "product": "CC(=O)Nc1c[c]ccc1 + O=[C]OCC1CC1", "bond_dissociation_enthalpy_ev": 4.666}
{"substituent": "aminomethyl", "molecule": "CC(=O)Nc1cccc(C(=O)OCCN)c1", "product": "CC(=O)Nc1c[c]ccc1 + NCCO[C]=O", "bond_dissociation_enthalpy_ev": 4.670}
{"substituent": "methyl", "molecule": "CCOC(=O)c1cccc(NC(C)=O)c1", "product": "CCO[C]=O + CC(=O)Nc1c[c]ccc1", "bond_dissociation_enthalpy_ev": 4.673}
{"substituent": "hydroxymethyl", "molecule": "CC(=O)Nc1cccc(C(=O)OCCO)c1", "product": "CC(=O)Nc1c[c]ccc1 + O=[C]OCCO", "bond_dissociation_enthalpy_ev": 4.685}
{"substituent": "amino", "molecule": "CC(=O)Nc1cccc(C(=O)OCN)c1", "product": "CC(=O)Nc1c[c]ccc1 + NCO[C]=O", "bond_dissociation_enthalpy_ev": 4.687}
{"substituent": "ethynyl", "molecule": "C#CCOC(=O)c1cccc(NC(C)=O)c1", "product": "C#CCO[C]=O + CC(=O)Nc1c[c]ccc1", "bond_dissociation_enthalpy_ev": 4.709}
{"substituent": "hydroxy", "molecule": "CC(=O)Nc1cccc(C(=O)OCO)c1", "product": "CC(=O)Nc1c[c]ccc1 + O=[C]OCO", "bond_dissociation_enthalpy_ev": 4.725}
{"substituent": "formyl", "molecule": "CC(=O)Nc1cccc(C(=O)OCC=O)c1", "product": "CC(=O)Nc1c[c]ccc1 + O=[C]OCC=O", "bond_dissociation_enthalpy_ev": 4.749}
{"substituent": "trifluoromethyl", "molecule": "CC(=O)Nc1cccc(C(=O)OCC(F)(F)F)c1", "product": "CC(=O)Nc1c[c]ccc1 + O=[C]OCC(F)(F)F", "bond_dissociation_enthalpy_ev": 4.757}
{"substituent": "nitro", "molecule": "CC(=O)Nc1cccc(C(=O)OC[N+](=O)[O-])c1", "product": "CC(=O)Nc1c[c]ccc1 + O=[C]OC[N+](=O)[O-]", "bond_dissociation_enthalpy_ev": 4.833}